**Electron affinities of radicals, calculated (isolated molecules, 298.15 K, ±0.5 kcal/mol)**

radical: anion; electron affinity (kcal/mol)
C=C(C)C=Cc1ccc([NH])cc1: C=C(C)C=Cc1ccc([NH-])cc1; 44.8
C=CB([O])O: C=CB([O-])O; 71.5